# Conformers (calculated, isolated molecules, atoms numbered as in the SMILES, hydrogens last, machine-learned potential, ±0.004 eV)

## CN[C@]12CCCNC[C@@H]1CSC[C@H]2C(=O)O

conformer	shape	ΔE (eV)
1	C1-N2-C3-C4 180°; C12-C13-C14-O15 -11°; C13-C14-O16-H36 -11°; hydrogen bond N2-H···N7 2.19 Å; hydrogen bond O16-H···N2 1.73 Å	0.000
2	C1-N2-C3-C4 -59°; C12-C13-C14-O15 -142°; C13-C14-O16-H36 -1°; N2 on C3 axial; C4 on C3 equatorial; C8 on C9 equatorial; C14 on C13 axial; hydrogen bond N2-H···N7 2.17 Å	0.041
3	C1-N2-C3-C4 -59°; C12-C13-C14-O15 125°; C13-C14-O16-H36 179°; N2 on C3 axial; C4 on C3 equatorial; C8 on C9 equatorial; C14 on C13 axial	0.093
4	C1-N2-C3-C4 -51°; C12-C13-C14-O15 47°; C13-C14-O16-H36 -179°	0.161

## CN[C@]12CCN(C)CCC[C@H]1CCC[C@@H]2C(F)(F)F

conformer	shape	ΔE (eV)
1	C1-N2-C3-C4 62°; C14-C15-C16-F17 -60°; N2 on C3 axial; C4 on C3 equatorial; C10 on C11 axial; C16 on C15 equatorial	0.000
2	C1-N2-C3-C4 -54°; C14-C15-C16-F17 45°	0.113
3	C1-N2-C3-C4 -38°; C14-C15-C16-F17 -175°; N2 on C3 axial; C4 on C3 equatorial; C10 on C11 axial; C16 on C15 equatorial	0.160
4	C1-N2-C3-C4 172°; C14-C15-C16-F17 -52°	0.200
5	C1-N2-C3-C4 -59°; C14-C15-C16-F17 -62°; N2 on C3 equatorial; C4 on C3 axial; C10 on C11 equatorial; C16 on C15 axial	0.282

## CN[C@]12CCN(C)CCC[C@@H]1CCC[C@H]2C(F)(F)F

conformer	shape	ΔE (eV)
1	C1-N2-C3-C4 -66°; C14-C15-C16-F17 84°; N2 on C3 axial; C4 on C3 equatorial; C10 on C11 equatorial; C16 on C15 axial	0.000
2	C1-N2-C3-C4 -68°; C14-C15-C16-F17 -38°; N2 on C3 axial; C4 on C3 equatorial; C10 on C11 equatorial; C16 on C15 axial	0.087
3	C1-N2-C3-C4 169°; C14-C15-C16-F17 50°	0.143
4	C1-N2-C3-C4 68°; C14-C15-C16-F17 85°; N2 on C3 axial; C4 on C3 equatorial; C10 on C11 equatorial; C16 on C15 axial	0.145
5	C1-N2-C3-C4 -54°; C14-C15-C16-F17 49°	0.205

## CN[C@]12CCN(C)CCC[C@@H]1CCC[C@@H]2C(F)(F)F

conformer	shape	ΔE (eV)
1	C1-N2-C3-C4 -30°; C14-C15-C16-F17 -55°; N2 on C3 axial; C4 on C3 equatorial; C10 on C11 equatorial; C16 on C15 equatorial	0.000
2	C1-N2-C3-C4 175°; C14-C15-C16-F17 61°; N2 on C3 axial; C4 on C3 equatorial; C10 on C11 equatorial; C16 on C15 equatorial	0.053
3	C1-N2-C3-C4 -22°; C14-C15-C16-F17 -178°; N2 on C3 axial; C4 on C3 equatorial; C10 on C11 equatorial; C16 on C15 equatorial	0.114
4	C1-N2-C3-C4 -163°; C14-C15-C16-F17 -83°; N2 on C3 axial; C4 on C3 equatorial; C10 on C11 equatorial; C16 on C15 equatorial	0.178